Reaction energies, calculated (isolated molecules, 298.15 K, from a machine-learned potential, ±0.9 kcal/mol):

{"reaction": "O=[N+]([O-])c1cccc2ccc(F)cc12 + 3 hydrogen, [H][H] → Nc1cccc2ccc(F)cc12 + 2 water, O", "type": "reduction of the nitro group with hydrogen", "delta_h_kcal_per_mol": -112.8, "delta_g_kcal_per_mol": -109.5, "log10_k": 80.3}
{"reaction": "O=[N+]([O-])c1cccc2ccc(F)cc12 + chlorine, ClCl → O=[N+]([O-])c1cccc2c(Cl)cc(F)cc12 + hydrogen chloride, Cl", "type": "chlorination of the aromatic ring", "delta_h_kcal_per_mol": -27.6, "delta_g_kcal_per_mol": -27.0, "log10_k": 19.8}
{"reaction": "O=[N+]([O-])c1cccc2ccc(F)cc12 + nitric acid, O[N+](=O)[O-] → O=[N+]([O-])c1cc(F)cc2c([N+](=O)[O-])cccc12 + water, O", "type": "nitration of the aromatic ring with nitric acid", "delta_h_kcal_per_mol": -23.5, "delta_g_kcal_per_mol": -22.1, "log10_k": 16.2}
{"reaction": "O=[N+]([O-])c1cccc2ccc(F)cc12 + nitric acid, O[N+](=O)[O-] → O=[N+]([O-])c1cc2cccc([N+](=O)[O-])c2cc1F + water, O", "type": "nitration of the aromatic ring with nitric acid", "delta_h_kcal_per_mol": -21.6, "delta_g_kcal_per_mol": -20.3, "log10_k": 14.9}
{"reaction": "COc1csc(C(N)=O)n1 + water, O → COc1csc(C(=O)O)n1 + ammonia, N", "type": "hydrolysis of the C(=O)-N bond", "delta_h_kcal_per_mol": 4.8, "delta_g_kcal_per_mol": 5.3, "log10_k": -3.9}
{"reaction": "COc1csc(C(N)=O)n1 + chlorine, ClCl → COc1nc(C(N)=O)sc1Cl + hydrogen chloride, Cl", "type": "chlorination of the aromatic ring", "delta_h_kcal_per_mol": -23.6, "delta_g_kcal_per_mol": -23.3, "log10_k": 17.1}
{"reaction": "COc1csc(C(N)=O)n1 + chlorine, ClCl → NC(=O)c1nc(OCCl)cs1 + hydrogen chloride, Cl", "type": "chlorination of a saturated carbon", "delta_h_kcal_per_mol": -29.8, "delta_g_kcal_per_mol": -28.8, "log10_k": 21.1}
{"reaction": "CC(=O)Oc1cccc(C(=O)OCC(F)(F)F)c1 + water, O → CC(=O)Oc1cccc(C(=O)O)c1 + OCC(F)(F)F", "type": "hydrolysis of the C(=O)-O bond", "delta_h_kcal_per_mol": 2.0, "delta_g_kcal_per_mol": -0.1, "log10_k": 0.1}
{"reaction": "CC(=O)Oc1cccc(C(=O)OCC(F)(F)F)c1 + chlorine, ClCl → CC(=O)Oc1cccc(C(=O)OCC(F)(F)F)c1Cl + hydrogen chloride, Cl", "type": "chlorination of the aromatic ring", "delta_h_kcal_per_mol": -22.8, "delta_g_kcal_per_mol": -22.0, "log10_k": 16.1}
{"reaction": "CC(=O)Oc1cccc(C(=O)OCC(F)(F)F)c1 + methane, C → ethane, CC + O=COc1cccc(C(=O)OCC(F)(F)F)c1", "type": "exchange of groups with methane", "delta_h_kcal_per_mol": 10.6, "delta_g_kcal_per_mol": 10.2, "log10_k": -7.5}
{"reaction": "CC(=O)Oc1cccc(C(=O)OCC(F)(F)F)c1 + chlorine, ClCl → CC(=O)Oc1cc(C(=O)OCC(F)(F)F)ccc1Cl + hydrogen chloride, Cl", "type": "chlorination of the aromatic ring", "delta_h_kcal_per_mol": -28.1, "delta_g_kcal_per_mol": -27.4, "log10_k": 20.1}
{"reaction": "O=C(CC(F)(F)F)c1nc2ccccc2[nH]1 + water, O → OC(O)(CC(F)(F)F)c1nc2ccccc2[nH]1", "type": "hydration of the carbonyl group", "delta_h_kcal_per_mol": -3.8, "delta_g_kcal_per_mol": 8.2, "log10_k": -6.0}
{"reaction": "O=C(CC(F)(F)F)c1nc2ccccc2[nH]1 + hydrogen cyanide, C#N → N#CC(O)(CC(F)(F)F)c1nc2ccccc2[nH]1", "type": "addition of hydrogen cyanide to the carbonyl group", "delta_h_kcal_per_mol": -5.9, "delta_g_kcal_per_mol": 5.8, "log10_k": -4.2}
{"reaction": "O=C(CC(F)(F)F)c1nc2ccccc2[nH]1 + nitric acid, O[N+](=O)[O-] → O=C(CC(F)(F)F)c1nc2c([N+](=O)[O-])cccc2[nH]1 + water, O", "type": "nitration of the aromatic ring with nitric acid", "delta_h_kcal_per_mol": -24.8, "delta_g_kcal_per_mol": -23.3, "log10_k": 17.0}